**Electron affinities of radicals (calculated, gas phase, 298.15 K, from a machine-learned potential, ±0.5 kcal/mol)**

radical: anion | electron affinity (kcal/mol)
CC(=O)[C]1CC(C)CN1: CC(=O)[C-]1CC(C)CN1 | 19.9
CC(=O)C1CC(C)C[N]1: CC(=O)C1CC(C)C[N-]1 | 27.2
N[C]1CC(CO)CCC1=O: N[C-]1CC(CO)CCC1=O | 27.8
[N-]=[N+]=C[CH]C(=O)OCC1CC1: [N-]=[N+]=C[CH-]C(=O)OCC1CC1 | 33.6
[CH2]C(=O)NC[Si](C)(C)C: [CH2-]C(=O)NC[Si](C)(C)C | 36.4
NC1CC(CO)C[CH]C1=O: NC1CC(CO)C[CH-]C1=O | 44.8
[NH]C1CC(CO)CCC1=O: [NH-]C1CC(CO)CCC1=O | 45.6
CC(C)(C)c1ccnc([NH])c1: CC(C)(C)c1ccnc([NH-])c1 | 46.1
[CH2]C(=O)NC1CCN(C(N)=O)C1: [CH2-]C(=O)NC1CCN(C(N)=O)C1 | 46.6
[CH2]C(=O)C1CC(C)CN1: [CH2-]C(=O)C1CC(C)CN1 | 48.3
Cc1nc(C[O])c(Cl)o1: Cc1nc(C[O-])c(Cl)o1 | 48.4
NC1CC(C[O])CCC1=O: NC1CC(C[O-])CCC1=O | 54.6
CC(=O)[N]C[Si](C)(C)C: CC(=O)[N-]C[Si](C)(C)C | 57.3
CC(=O)NC1CCN(C([NH])=O)C1: CC(=O)NC1CCN(C([NH-])=O)C1 | 72.3
CC(=O)[N]C1CCN(C(N)=O)C1: CC(=O)[N-]C1CCN(C(N)=O)C1 | 72.6